Conformers (computed, isolated molecules, atoms numbered as in the SMILES, hydrogens last, ±0.004 eV)

**CCc1cc(OC)nc([N+](=O)[O-])c1/C=N/O**

conformer: shape | relative energy (eV)
1: C1-C2-C3-C4 -95°; C4-C5-O6-C7 -180°; N8-C9-N10-O11 111°; C9-C13-C14-N15 170°; C14-N15-O16-H27 179° | 0.000
2: C1-C2-C3-C4 1°; C4-C5-O6-C7 -180°; N8-C9-N10-O11 -91°; C9-C13-C14-N15 178°; C14-N15-O16-H27 180° | 0.020
3: C1-C2-C3-C4 102°; C4-C5-O6-C7 -179°; N8-C9-N10-O11 -63°; C9-C13-C14-N15 -38°; C14-N15-O16-H27 -178° | 0.030
4: C1-C2-C3-C4 93°; C4-C5-O6-C7 179°; N8-C9-N10-O11 -115°; C9-C13-C14-N15 38°; C14-N15-O16-H27 179° | 0.039

**CC(=O)[C@H]1C(=O)NC(=O)[C@@H]1CC(=O)O**

1: C1-C2-C4-C5 71°; C8-C10-C11-C12 -59°; C10-C11-C12-O13 -1°; C11-C12-O14-H23 -179° | 0.000
2: C1-C2-C4-C5 88°; C8-C10-C11-C12 180°; C10-C11-C12-O13 10°; C11-C12-O14-H23 -179° | 0.041

**N#Cc1ccc(CCCC2CC2)cc1**

1: C5-C6-C7-C8 -73°; C6-C7-C8-C9 -63°; C7-C8-C9-C10 180°; C8-C9-C10-C11 -83° | 0.000
2: C5-C6-C7-C8 -107°; C6-C7-C8-C9 64°; C7-C8-C9-C10 -178°; C8-C9-C10-C11 85° | 0.001
3: C5-C6-C7-C8 -89°; C6-C7-C8-C9 179°; C7-C8-C9-C10 -179°; C8-C9-C10-C11 -85° | 0.007
4: C5-C6-C7-C8 -72°; C6-C7-C8-C9 -64°; C7-C8-C9-C10 -178°; C8-C9-C10-C11 82° | 0.009
5: C5-C6-C7-C8 106°; C6-C7-C8-C9 -62°; C7-C8-C9-C10 -63°; C8-C9-C10-C11 -77° | 0.015

**CN(CC(N)=O)c1onc(C(=O)c2ncccn2)c1F**

1: C1-N2-C3-C4 -79°; N2-C3-C4-N5 -22°; C3-C4-N5-H26 -4°; C1-N2-C7-O8 -178°; N9-C10-C11-O12 -152° | 0.000
2: C1-N2-C3-C4 63°; N2-C3-C4-N5 76°; C3-C4-N5-H26 2°; C1-N2-C7-O8 -163°; N9-C10-C11-O12 -155° | 0.002
3: C1-N2-C3-C4 -64°; N2-C3-C4-N5 -83°; C3-C4-N5-H26 174°; C1-N2-C7-O8 161°; N9-C10-C11-O12 38° | 0.027
4: C1-N2-C3-C4 -66°; N2-C3-C4-N5 -83°; C3-C4-N5-H26 174°; C1-N2-C7-O8 167°; N9-C10-C11-O12 -38° | 0.027
5: C1-N2-C3-C4 126°; N2-C3-C4-N5 -9°; C3-C4-N5-H26 176°; C1-N2-C7-O8 164°; N9-C10-C11-O12 -159° | 0.038

**CSc1cc(CCO)nc(C#N)c1C(=O)NC1CCOCC1**

1: C1-S2-C3-C4 -13°; C4-C5-C6-C7 -145°; C5-C6-C7-O8 -72°; C6-C7-O8-H31 58°; C10-C13-C14-O15 -130°; N16 on C17 equatorial; hydrogen bond O8-H···N9 2.09 Å | 0.000
2: C1-S2-C3-C4 13°; C4-C5-C6-C7 110°; C5-C6-C7-O8 180°; C6-C7-O8-H31 -176°; C10-C13-C14-O15 130°; N16 on C17 equatorial | 0.111
3: C1-S2-C3-C4 4°; C4-C5-C6-C7 100°; C5-C6-C7-O8 -65°; C6-C7-O8-H31 175°; C10-C13-C14-O15 -65°; N16 on C17 equatorial | 0.116
4: C1-S2-C3-C4 -102°; C4-C5-C6-C7 -102°; C5-C6-C7-O8 180°; C6-C7-O8-H31 70°; C10-C13-C14-O15 105°; N16 on C17 equatorial | 0.176
5: C1-S2-C3-C4 102°; C4-C5-C6-C7 -54°; C5-C6-C7-O8 -59°; C6-C7-O8-H31 -179°; C10-C13-C14-O15 -106°; N16 on C17 equatorial | 0.228

**CCC(=O)NCS(C)(=O)=O**

1: C1-C2-C3-O4 -34°; C2-C3-N5-C6 -179°; C3-N5-C6-S7 96°; N5-C6-S7-C8 -69° | 0.000
2: C1-C2-C3-O4 8°; C2-C3-N5-C6 178°; C3-N5-C6-S7 -96°; N5-C6-S7-C8 72° | 0.001
3: C1-C2-C3-O4 18°; C2-C3-N5-C6 -173°; C3-N5-C6-S7 95°; N5-C6-S7-C8 -70° | 0.001
4: C1-C2-C3-O4 -69°; C2-C3-N5-C6 -171°; C3-N5-C6-S7 93°; N5-C6-S7-C8 -72° | 0.006